Electron affinities of radicals, computed (gas phase, 298.15 K, from a machine-learned potential, ±0.02 eV)

radical	anion	electron affinity (eV)
CC(O)=C[CH]C(=O)O	CC(O)=C[CH-]C(=O)O	1.640
[C]#CCC(C)(C)Cc1ccccc1	[C-]#CCC(C)(C)Cc1ccccc1	3.123
COc1cccc([N]CC(C)=O)c1	COc1cccc([N-]CC(C)=O)c1	2.016
COc1cccc(N[CH]C(C)=O)c1	COc1cccc(N[CH-]C(C)=O)c1	1.517
[CH2]C(=O)CNc1cccc(OC)c1	[CH2-]C(=O)CNc1cccc(OC)c1	2.323
C=Cc1cc(C#N)cc([O])n1	C=Cc1cc(C#N)cc([O-])n1	3.444
[CH2]C(=O)C=CC(C=O)Oc1ccccc1	[CH2-]C(=O)C=CC(C=O)Oc1ccccc1	2.631
CC(=O)C=C[C](C=O)Oc1ccccc1	CC(=O)C=C[C-](C=O)Oc1ccccc1	2.758